Computed isomers (isolated molecules, 298.15 K)

C16H27N5S (±0.3 kcal/mol)

isomer: ΔH relative to the lowest isomer listed (kcal/mol)
- CS[C@@H]1CC[C@@H]2NC[C@@H](/N=N/[C@@H]3CNC[C@H](C#N)C3)C[C@H]2C1: 0.0
- CS[C@@H]1CC[C@@H]2NC[C@@H](/N=N/[C@@H]3CNC[C@H](C#N)C3)C[C@@H]2C1: 1.7

C12H12F3N (±0.7 kcal/mol)

- N=C(CC1CC1)c1ccc(C(F)(F)F)cc1: 0.0
- N=C(Cc1ccc(C(F)(F)F)cc1)C1CC1: 0.0
- C=CC/C(=N\C)c1ccc(C(F)(F)F)cc1: 0.7

C15H17N3O3 (±0.3 kcal/mol)

- O=C(Oc1cccc2conc12)[C@@]12NCCCCC[C@@H]1N2: 0.0
- O=C(Oc1cccc2conc12)[C@@]12NCCCCC[C@H]1N2: 7.9